Enthalpies of homolysis (computed, gas phase, 298.15 K, some bonds left out, ±3 kJ/mol)

CN(CCCO)c1cc2c(cc1B(O)O)C(CCO)CO2

bond	radicals formed	enthalpy of homolysis (kJ/mol)
B-O	CN(CCCO)c1cc2c(cc1[B]O)C(CCO)CO2 + [OH]	616.7
C-B	CN(CCCO)c1[c]cc2c(c1)OCC2CCO + O[B]O	498.1
C-H	CN(CCCO)c1[c]c2c(cc1B(O)O)C(CCO)CO2 + [H]	477.6
C-H	CN(CCCO)c1cc2c([c]c1B(O)O)C(CCO)CO2 + [H]	461.6
O-H	CN(CCC[O])c1cc2c(cc1B(O)O)C(CCO)CO2 + [H]	451.8
O-H	CN(CCCO)c1cc2c(cc1B(O)O)C(CC[O])CO2 + [H]	440.6
O-H	CN(CCCO)c1cc2c(cc1B([O])O)C(CCO)CO2 + [H]	432.8
C-H	CN(CCCO)c1cc2c(cc1B(O)O)C([CH]CO)CO2 + [H]	419.5
C-H	CN(C[CH]CO)c1cc2c(cc1B(O)O)C(CCO)CO2 + [H]	417.6
C-O	[CH2]CCN(C)c1cc2c(cc1B(O)O)C(CCO)CO2 + [OH]	407.4
C-H	CN(CC[CH]O)c1cc2c(cc1B(O)O)C(CCO)CO2 + [H]	403.0
C-N	C[N]CCCO + OCCC1COc2c[c]c(B(O)O)cc21	399.2
C-H	CN(CCCO)c1cc2c(cc1B(O)O)C(CCO)[CH]O2 + [H]	396.6
C-H	CN(CCCO)c1cc2c(cc1B(O)O)C(C[CH]O)CO2 + [H]	395.6
C-H	[CH2]N(CCCO)c1cc2c(cc1B(O)O)C(CCO)CO2 + [H]	394.1
C-H	CN([CH]CCO)c1cc2c(cc1B(O)O)C(CCO)CO2 + [H]	392.0
C-O	[CH2]CC1COc2cc(N(C)CCCO)c(B(O)O)cc21 + [OH]	389.8
C-C	[CH2]CN(C)c1cc2c(cc1B(O)O)C(CCO)CO2 + [CH2]O	375.0
C-C	[CH2]N(C)c1cc2c(cc1B(O)O)C(CCO)CO2 + [CH2]CO	363.0
C-C	[CH2]C1COc2cc(N(C)CCCO)c(B(O)O)cc21 + [CH2]O	358.8
C-H	CN(CCCO)c1cc2c(cc1B(O)O)[C](CCO)CO2 + [H]	349.9
C-C	CN(CCCO)c1cc2c(cc1B(O)O)[CH]CO2 + [CH2]CO	312.4
C-N	C[N]c1cc2c(cc1B(O)O)C(CCO)CO2 + [CH2]CCO	296.1

COCN=CCN(C)C

bond	radicals formed	enthalpy of homolysis (kJ/mol)
C-H	COCN=[C]CN(C)C + [H]	404.2
C-H	[CH2]OCN=CCN(C)C + [H]	404.0
C-H	[CH2]N(C)CC=NCOC + [H]	387.8
C-O	[CH3] + CN(C)CC=NC[O]	345.0
C-C	[CH]=NCOC + [CH2]N(C)C	343.9
C-H	CO[CH]N=CCN(C)C + [H]	335.6
C-H	COCN=C[CH]N(C)C + [H]	330.8
C-N	C[N]CC=NCOC + [CH3]	330.2
C-O	C[O] + [CH2]N=CCN(C)C	318.6
C-N	[CH2]OC + CN(C)CC=[N]	308.3
C-N	[CH2]C=NCOC + C[N]C	284.9